Geometry, calculated (gas phase, Å, at the energy minimum)

22
C9H10O3
O 0.72 -2.53 1.56
H -1.79 -0.38 -3.72
H 1.54 2.16 -0.47
C 0.33 0.69 0.56
H -1.03 -1.99 -3.21
C -1.23 -0.54 -1.69
H -0.38 -2.34 -0.92
O -0.61 0.76 1.55
O 2.44 -1.09 1.46
H 1.36 -0.54 -0.77
C -0.72 2.07 1.88
C 1.23 -1.55 1.09
C 0.80 1.93 0.27
C -0.64 -1.34 -0.57
C 0.61 -0.67 0.01
C 0.11 2.83 1.13
H -1.37 -1.46 0.23
H -1.43 2.29 2.66
C -1.35 -0.99 -2.94
H -1.56 0.46 -1.46
H 2.75 -1.68 2.16
H 0.22 3.90 1.19
SMILES: C=CC[C@H](C(=O)O)c1ccco1

34
C9H22O2Si
C 0.54 2.78 1.26
Si 0.35 2.26 -0.52
H 0.77 -2.31 -0.72
H -1.23 2.82 -2.34
C 0.22 -2.61 0.18
C -0.21 -4.06 0.02
H -0.23 -0.08 1.45
H 0.67 -4.70 -0.10
C -1.00 -1.71 0.28
H -1.59 -2.04 1.15
H 2.05 3.80 -1.49
C 0.18 0.39 -0.60
H 1.95 -3.16 1.34
H -0.98 4.21 -1.27
H 2.79 2.27 -1.02
C 1.13 -2.45 1.40
H -0.75 -4.40 0.90
H -0.85 -4.18 -0.85
H -2.40 -1.15 -0.92
O -1.77 -1.88 -0.90
C -0.70 -0.22 0.48
H -2.45 0.23 1.23
H 0.75 3.85 1.34
H 1.85 2.37 -2.50
C 1.90 2.71 -1.47
H -0.37 2.58 1.83
H 1.36 2.25 1.75
H 0.58 -2.65 2.32
H -2.03 2.87 -0.77
H 1.56 -1.45 1.47
C -1.11 3.12 -1.30
H -0.20 0.09 -1.58
H 1.18 -0.04 -0.51
O -1.95 0.49 0.45
SMILES: CC(C)[C@H](O)[C@H](O)C[Si](C)(C)C

20
C7H10BrNO
C 1.33 1.33 1.41
H -1.22 -3.31 -1.96
O -1.62 -0.14 -2.46
H 0.62 3.45 1.52
H 0.23 -2.00 -0.72
H -2.23 -2.51 -3.20
C 0.75 1.63 2.77
H -0.38 0.91 -0.70
H -0.48 -2.67 -3.44
C 1.00 0.09 0.69
Br -0.46 0.39 3.58
H 1.51 -0.82 1.01
C -1.27 -2.50 -2.70
C -1.07 -1.15 -2.07
C 0.30 2.42 1.58
C 0.14 0.04 -0.33
N -0.19 -1.13 -1.02
H 2.36 1.66 1.31
H 1.38 2.09 3.51
H -0.69 2.22 1.22
SMILES: CC(=O)N/C=C/[C@H]1C[C@H]1Br

20
C7H10BrNO
O -2.79 -1.76 -0.64
H -0.10 -3.03 0.72
H 2.62 0.28 0.57
C -0.49 1.64 -0.28
H -0.01 -0.80 0.51
H -1.68 -3.24 1.48
H 2.70 2.80 0.51
C -1.71 -1.80 -0.09
H 0.76 1.70 1.51
C 1.96 0.79 -0.11
H -1.39 -3.90 -0.12
N -0.90 -0.70 0.05
H 1.78 0.29 -1.05
C -1.26 0.56 -0.43
C 0.81 1.62 0.43
H -0.85 2.58 -0.68
Br 1.91 3.18 -1.83
C 2.02 2.28 -0.15
C -1.17 -3.07 0.53
H -2.21 0.57 -0.93
SMILES: CC(=O)N/C=C\[C@H]1C[C@H]1Br

43
C14H22FN3OS2
H -1.20 -0.55 -3.60
H 0.65 -0.90 -0.21
H 4.71 1.72 -0.56
C 2.30 2.54 0.95
C -3.37 -3.45 -1.52
H 3.38 2.56 1.14
H -0.76 -0.44 4.61
H 0.10 1.66 -0.38
H -0.55 3.29 2.75
H -1.08 -2.61 0.04
N -1.46 0.20 -1.65
O 0.09 -2.87 -2.15
C 0.04 2.95 1.90
H -0.26 3.54 1.02
C -1.13 -2.15 -2.08
N -0.32 1.56 1.63
C -1.36 -0.48 -0.34
C -3.13 -2.29 -0.56
H -4.42 -3.59 -1.77
C 1.53 3.08 2.15
C -0.63 0.14 3.73
H -3.44 -2.53 0.45
H -2.98 -4.39 -1.12
H 1.79 2.52 3.05
C -0.84 -0.72 -2.59
H 0.24 -0.59 -2.59
C -1.65 -1.96 -0.63
H -3.72 -1.44 -0.90
S 2.65 0.50 -0.92
H -2.09 -0.04 0.34
C -0.44 0.77 2.72
H -0.11 -3.80 -2.09
H 2.11 3.16 0.07
N -0.05 -0.34 0.25
C 1.90 1.11 0.62
H -2.43 0.34 -1.88
F 2.30 0.31 1.68
H 4.93 0.12 -1.27
H 4.60 0.26 0.46
H 1.80 4.12 2.32
S -2.46 -2.98 -3.02
C 0.37 1.01 0.46
C 4.39 0.68 -0.52
SMILES: C#CN1CCC[C@](F)(SC)[C@H]1N[C@H]1NC[C@]2(O)SCC[C@H]12

43
C14H22FN3OS2
H -2.50 -0.95 -0.08
O -2.57 2.05 -3.11
H -0.88 0.44 -2.25
H -2.84 1.12 0.81
S -4.24 0.20 -2.11
C 3.71 -0.44 0.56
C -2.82 1.33 -1.92
C -3.21 -1.29 -2.08
C 3.07 0.37 -0.55
H 1.82 -3.92 2.23
C 0.82 -0.06 0.34
H 3.96 0.22 1.39
H 0.41 -4.02 3.29
H -0.50 2.11 -0.60
F 1.65 -0.13 2.56
C -1.62 0.47 -1.44
N -0.42 0.49 0.77
H 3.71 1.18 -0.89
C 1.89 2.08 0.63
H 2.57 -2.25 0.24
C 1.94 3.13 1.23
N 1.80 0.96 -0.11
H -0.29 1.06 1.60
H -4.09 2.52 -0.56
H 2.85 -0.27 -1.41
H 1.99 4.04 1.77
H -1.29 -1.67 -1.13
H 4.64 -0.90 0.20
C 1.41 -0.94 1.45
H -3.81 -2.13 -1.75
C -3.04 2.36 -0.79
H 1.67 -2.83 3.63
H -2.81 -1.50 -3.07
C 2.75 -1.53 1.03
N -2.31 1.87 0.37
H 3.18 -2.07 1.88
H 0.66 -0.70 -0.52
C -2.10 -0.94 -1.09
H -2.60 3.30 -1.12
S 0.16 -2.18 1.87
C 1.13 -3.35 2.84
H -2.75 1.47 -3.85
C -1.12 1.28 -0.23
SMILES: C#CN1CCC[C@](F)(SC)[C@H]1N[C@@H]1NC[C@]2(O)SCC[C@H]12